Calculated conformers (gas phase, atoms numbered as in the SMILES, hydrogens last, ±0.1 kcal/mol):

C[S@@](=O)[C@H]1NC(=O)[C@@H]1CC(=O)O:

conformer: shape | ΔE (kcal/mol)
1: C1-S2-C4-N5 180°; C6-C8-C9-C10 -177°; C8-C9-C10-O11 -1°; C9-C10-O12-H21 179° | 0.00
2: C1-S2-C4-N5 73°; C6-C8-C9-C10 -47°; C8-C9-C10-O11 -7°; C9-C10-O12-H21 180° | 0.49
3: C1-S2-C4-N5 -61°; C6-C8-C9-C10 -170°; C8-C9-C10-O11 0°; C9-C10-O12-H21 -180° | 0.71
4: C1-S2-C4-N5 71°; C6-C8-C9-C10 -171°; C8-C9-C10-O11 -88°; C9-C10-O12-H21 -170° | 2.79

C[S@@](=O)[C@H]1NC(=O)[C@H]1CC(=O)O:

1: C1-S2-C4-N5 164°; C6-C8-C9-C10 178°; C8-C9-C10-O11 2°; C9-C10-O12-H21 179° | 0.00
2: C1-S2-C4-N5 76°; C6-C8-C9-C10 -176°; C8-C9-C10-O11 21°; C9-C10-O12-H21 180° | 0.40
3: C1-S2-C4-N5 169°; C6-C8-C9-C10 177°; C8-C9-C10-O11 71°; C9-C10-O12-H21 13°; hydrogen bond O12-H···O3 1.77 Å | 0.49

C#C[C@]1(OCc2nnoc2OC)CC[C@@H](OCC)CC1:

1: C2-C3-O4-C5 -59°; C3-O4-C5-C6 -97°; O4-C5-C6-N7 113°; O9-C10-O11-C12 178°; C14-C15-O16-C17 -75°; C2 on C3 equatorial; O4 on C3 axial; O16 on C15 equatorial | 0.00
2: C2-C3-O4-C5 -58°; C3-O4-C5-C6 -96°; O4-C5-C6-N7 112°; O9-C10-O11-C12 177°; C14-C15-O16-C17 -164°; C2 on C3 equatorial; O4 on C3 axial; O16 on C15 equatorial | 0.28
3: C2-C3-O4-C5 -64°; C3-O4-C5-C6 172°; O4-C5-C6-N7 104°; O9-C10-O11-C12 -179°; C14-C15-O16-C17 -177°; C2 on C3 equatorial; O4 on C3 axial; O16 on C15 equatorial | 1.28
4: C2-C3-O4-C5 -61°; C3-O4-C5-C6 -180°; O4-C5-C6-N7 90°; O9-C10-O11-C12 -1°; C14-C15-O16-C17 -174° | 5.02
5: C2-C3-O4-C5 62°; C3-O4-C5-C6 -179°; O4-C5-C6-N7 93°; O9-C10-O11-C12 -2°; C14-C15-O16-C17 -159° | 5.18

C#CC[C@@](C)(CC(C)(C)C)c1nc(C=O)ns1:

1: C2-C3-C4-C5 -58°; C3-C4-C6-C7 -173°; C4-C6-C7-C8 -166°; C3-C4-C11-N12 -68°; N12-C13-C14-O15 -1° | 0.00
2: C2-C3-C4-C5 -62°; C3-C4-C6-C7 54°; C4-C6-C7-C8 165°; C3-C4-C11-N12 -172°; N12-C13-C14-O15 1° | 0.62
3: C2-C3-C4-C5 -175°; C3-C4-C6-C7 -169°; C4-C6-C7-C8 -166°; C3-C4-C11-N12 112°; N12-C13-C14-O15 0° | 0.80
4: C2-C3-C4-C5 64°; C3-C4-C6-C7 -172°; C4-C6-C7-C8 77°; C3-C4-C11-N12 120°; N12-C13-C14-O15 1° | 1.06
5: C2-C3-C4-C5 -59°; C3-C4-C6-C7 -173°; C4-C6-C7-C8 -46°; C3-C4-C11-N12 112°; N12-C13-C14-O15 0° | 1.16

CC(=O)N[C@@H]1C[C@H]1C(C)C:

1: C1-C2-N4-C5 173°; C2-N4-C5-C6 152°; C6-C7-C8-C9 -80° | 0.00
2: C1-C2-N4-C5 -173°; C2-N4-C5-C6 -81°; C6-C7-C8-C9 -84° | 0.98
3: C1-C2-N4-C5 -9°; C2-N4-C5-C6 151°; C6-C7-C8-C9 157° | 1.39
4: C1-C2-N4-C5 8°; C2-N4-C5-C6 -80°; C6-C7-C8-C9 -84° | 1.39
5: C1-C2-N4-C5 175°; C2-N4-C5-C6 150°; C6-C7-C8-C9 41° | 1.56

CN(CS)C(=O)Cc1ccc([N+](=O)[O-])cc1:

1: C1-N2-C3-S4 80°; N2-C3-S4-H22 74°; C1-N2-C5-O6 -162°; N2-C5-C7-C8 -81°; C5-C7-C8-C9 139° | 0.00
2: C1-N2-C3-S4 79°; N2-C3-S4-H22 74°; C1-N2-C5-O6 -162°; N2-C5-C7-C8 -82°; C5-C7-C8-C9 131° | 0.00
3: C1-N2-C3-S4 81°; N2-C3-S4-H22 72°; C1-N2-C5-O6 -166°; N2-C5-C7-C8 73°; C5-C7-C8-C9 45° | 0.42
4: C1-N2-C3-S4 66°; N2-C3-S4-H22 73°; C1-N2-C5-O6 3°; N2-C5-C7-C8 80°; C5-C7-C8-C9 -131° | 0.65
5: C1-N2-C3-S4 79°; N2-C3-S4-H22 74°; C1-N2-C5-O6 -163°; N2-C5-C7-C8 177°; C5-C7-C8-C9 -90° | 1.24